Calculated bond dissociation enthalpies (isolated molecules, 298.15 K, ±1.9 kJ/mol)

COC=CCF:

bond: radicals formed; bond dissociation enthalpy (kJ/mol)
C-H: COC=[C]CF + hydrogen atom, [H]; 467
C-H: CO[C]=CCF + hydrogen atom, [H]; 461
C-C: [CH]=COC + [CH2]F; 435
C-O: methoxy radical, C[O] + [CH]=CCF; 427
C-H: [CH2]OC=CCF + hydrogen atom, [H]; 414
C-F: [CH2]C=COC + fluorine atom, [F]; 410
C-H: COC=C[CH]F + hydrogen atom, [H]; 361
C-O: methyl radical, [CH3] + [O]C=CCF; 264

Clc1ccc(C2CC2)nc1:

C-H: Clc1[c]cc(C2CC2)nc1 + hydrogen atom, [H]; 476
C-H: Clc1c[c]c(C2CC2)nc1 + hydrogen atom, [H]; 465
C-C: Clc1cc[c]nc1 + [CH]1CC1; 461
C-H: Clc1ccc(C2[CH]C2)nc1 + hydrogen atom, [H]; 454
C-H: Clc1[c]nc(C2CC2)cc1 + hydrogen atom, [H]; 453
C-H: Clc1ccc([C]2CC2)nc1 + hydrogen atom, [H]; 415
C-Cl: chlorine atom, [Cl] + [c]1ccc(C2CC2)nc1; 399